Computed geometry (isolated molecules, Å, at the energy minimum)

29
C12H14N2O
H -0.896 -0.674 3.547
H 0.900 1.736 -0.532
C 1.262 1.563 -3.904
N 0.256 1.721 2.619
H -1.818 -2.891 2.059
C 1.325 2.078 -2.614
N -0.228 -0.707 -0.696
C 0.263 0.088 -1.755
H 0.456 -2.721 3.084
C 0.229 -0.440 -3.046
H -1.186 0.927 0.134
C -0.354 -0.672 2.601
C -1.387 -0.847 1.427
H 0.670 -0.110 -5.114
C 0.828 1.347 -1.540
C 0.712 0.301 -4.115
H 1.651 2.133 -4.736
H 1.769 3.048 -2.439
C -0.929 -0.134 0.199
H 1.648 0.320 2.470
H -1.252 2.802 2.787
H -0.186 -1.428 -3.192
H -2.397 -0.530 1.677
C 0.208 -2.065 2.253
C -1.082 -2.358 1.459
H 1.063 -1.984 1.584
C 0.581 0.487 2.565
H -0.965 -2.838 0.493
O -1.142 1.851 2.726

Structure: O/N=C\[C@@H]1CC[C@@H]1/C=N/c1ccccc1

25
C9H13NO2
H -0.077 0.749 -2.367
O 0.517 3.818 -1.951
C 0.088 2.699 -1.721
C -0.891 -1.432 2.205
C -0.576 -1.378 0.908
H 0.792 -2.360 -0.452
H -2.594 -0.870 0.371
H 1.444 0.460 0.594
H -1.884 1.247 0.788
H 2.786 -2.308 1.009
H 1.886 -1.345 2.261
H -0.168 -1.721 2.953
C -0.740 2.444 -0.520
C 2.006 -1.593 1.218
N 0.360 1.638 -2.524
H 0.858 1.824 -3.374
C -1.623 -1.022 -0.107
H -1.719 -1.804 -0.858
C -1.317 1.300 -0.135
H -0.889 3.310 0.106
C 1.758 -0.502 0.217
C 0.777 -1.643 0.360
H 2.365 -0.468 -0.674
H -1.890 -1.194 2.544
O -1.270 0.151 -0.851

Structure: C=C(CO/C=C\C(N)=O)C1CC1

20
C5H11NO2S
H -0.256 -0.472 -1.386
C 0.194 -1.343 1.353
H -0.737 -3.233 1.530
O 1.063 -1.015 0.581
H -1.426 0.267 -2.471
C -0.844 0.781 1.179
H -0.150 -2.587 3.055
C -0.750 0.464 -1.639
H 1.008 -3.238 1.859
H 1.724 0.876 -0.777
C 0.083 -2.691 1.999
O -0.817 -0.548 1.734
H -0.250 2.452 -2.255
C 0.266 1.512 -2.057
H -1.327 1.388 1.938
N 1.252 1.743 -1.006
H 0.161 1.132 0.976
H 0.711 1.174 -3.002
S -1.859 0.938 -0.289
H 1.954 2.398 -1.322

Structure: CC(=O)OCSCCN